## Computed conformers (isolated molecules, atoms numbered as in the SMILES, hydrogens last, ±0.1 kcal/mol)

### OCCCCCCO

{"conformer": "1", "shape": "H9-O1-C2-C3 175°; O1-C2-C3-C4 82°; C2-C3-C4-C5 -55°; C3-C4-C5-C6 -64°; C4-C5-C6-C7 162°; hydrogen bond O8-H···O1 2.05 Å", "energy_above_the_lowest_kcal_per_mol": 0.00}
{"conformer": "2", "shape": "H9-O1-C2-C3 179°; O1-C2-C3-C4 -63°; C2-C3-C4-C5 180°; C3-C4-C5-C6 180°; C4-C5-C6-C7 179°", "energy_above_the_lowest_kcal_per_mol": 0.14}
{"conformer": "3", "shape": "H9-O1-C2-C3 -61°; O1-C2-C3-C4 -178°; C2-C3-C4-C5 180°; C3-C4-C5-C6 180°; C4-C5-C6-C7 178°", "energy_above_the_lowest_kcal_per_mol": 0.59}
{"conformer": "4", "shape": "H9-O1-C2-C3 70°; O1-C2-C3-C4 -60°; C2-C3-C4-C5 -61°; C3-C4-C5-C6 -176°; C4-C5-C6-C7 -179°", "energy_above_the_lowest_kcal_per_mol": 0.59}
{"conformer": "5", "shape": "H9-O1-C2-C3 -176°; O1-C2-C3-C4 -57°; C2-C3-C4-C5 -61°; C3-C4-C5-C6 -176°; C4-C5-C6-C7 -179°", "energy_above_the_lowest_kcal_per_mol": 0.66}

### OOCCCCC(F)(F)F

{"conformer": "1", "shape": "H11-O1-O2-C3 121°; O1-O2-C3-C4 63°; O2-C3-C4-C5 59°; C3-C4-C5-C6 -75°; C4-C5-C6-C7 -172°", "energy_above_the_lowest_kcal_per_mol": 0.00}
{"conformer": "2", "shape": "H11-O1-O2-C3 116°; O1-O2-C3-C4 62°; O2-C3-C4-C5 46°; C3-C4-C5-C6 55°; C4-C5-C6-C7 63°", "energy_above_the_lowest_kcal_per_mol": 0.19}
{"conformer": "3", "shape": "H11-O1-O2-C3 -118°; O1-O2-C3-C4 -177°; O2-C3-C4-C5 -64°; C3-C4-C5-C6 -178°; C4-C5-C6-C7 179°", "energy_above_the_lowest_kcal_per_mol": 0.26}
{"conformer": "4", "shape": "H11-O1-O2-C3 -119°; O1-O2-C3-C4 -68°; O2-C3-C4-C5 -178°; C3-C4-C5-C6 179°; C4-C5-C6-C7 180°", "energy_above_the_lowest_kcal_per_mol": 0.27}
{"conformer": "5", "shape": "H11-O1-O2-C3 -117°; O1-O2-C3-C4 -176°; O2-C3-C4-C5 64°; C3-C4-C5-C6 179°; C4-C5-C6-C7 -180°", "energy_above_the_lowest_kcal_per_mol": 0.34}

### SCCCCBr

{"conformer": "1", "shape": "H7-S1-C2-C3 -59°; S1-C2-C3-C4 -57°; C2-C3-C4-C5 -52°; C3-C4-C5-Br6 -58°", "energy_above_the_lowest_kcal_per_mol": 0.00}
{"conformer": "2", "shape": "H7-S1-C2-C3 -66°; S1-C2-C3-C4 -63°; C2-C3-C4-C5 -180°; C3-C4-C5-Br6 66°", "energy_above_the_lowest_kcal_per_mol": 0.28}
{"conformer": "3", "shape": "H7-S1-C2-C3 73°; S1-C2-C3-C4 -62°; C2-C3-C4-C5 -55°; C3-C4-C5-Br6 -60°", "energy_above_the_lowest_kcal_per_mol": 0.44}
{"conformer": "4", "shape": "H7-S1-C2-C3 -73°; S1-C2-C3-C4 65°; C2-C3-C4-C5 177°; C3-C4-C5-Br6 -68°", "energy_above_the_lowest_kcal_per_mol": 0.46}
{"conformer": "5", "shape": "H7-S1-C2-C3 176°; S1-C2-C3-C4 57°; C2-C3-C4-C5 52°; C3-C4-C5-Br6 60°", "energy_above_the_lowest_kcal_per_mol": 0.46}

### SCCCCS

{"conformer": "1", "shape": "H7-S1-C2-C3 -59°; S1-C2-C3-C4 -56°; C2-C3-C4-C5 -53°; C3-C4-C5-S6 -56°; C4-C5-S6-H16 -59°", "energy_above_the_lowest_kcal_per_mol": 0.00}
{"conformer": "2", "shape": "H7-S1-C2-C3 -65°; S1-C2-C3-C4 -179°; C2-C3-C4-C5 180°; C3-C4-C5-S6 179°; C4-C5-S6-H16 63°", "energy_above_the_lowest_kcal_per_mol": 0.17}
{"conformer": "3", "shape": "H7-S1-C2-C3 -65°; S1-C2-C3-C4 -64°; C2-C3-C4-C5 -180°; C3-C4-C5-S6 -64°; C4-C5-S6-H16 -64°", "energy_above_the_lowest_kcal_per_mol": 0.19}
{"conformer": "4", "shape": "H7-S1-C2-C3 67°; S1-C2-C3-C4 65°; C2-C3-C4-C5 -179°; C3-C4-C5-S6 -177°; C4-C5-S6-H16 -62°", "energy_above_the_lowest_kcal_per_mol": 0.25}
{"conformer": "5", "shape": "H7-S1-C2-C3 -72°; S1-C2-C3-C4 66°; C2-C3-C4-C5 177°; C3-C4-C5-S6 -66°; C4-C5-S6-H16 -65°", "energy_above_the_lowest_kcal_per_mol": 0.25}